# Bond lengths and angles, calculated (isolated molecules, atoms numbered as in the SMILES, hydrogens last)

## Fc1cc(C2CC2)n[nH]1

bond: length (Å)
- F1-C2: 1.321
- C2:C3: 1.366
- C3:C4: 1.417
- C4-C5: 1.473
- C5-C6: 1.507
- C6-C7: 1.496
- C4:N8: 1.329
- N8:N9: 1.356
- N9:C2: 1.340
- C7-C5: 1.508

angle: value (degrees)
- F1-C2-C3: 131.1
- F1-C2-N9: 120.0
- C3-C2-N9: 108.9
- C2-C3-C4: 103.1
- C3-C4-C5: 126.9
- C3-C4-N8: 112.0
- C5-C4-N8: 121.1
- C4-C5-C6: 119.3
- C4-C5-C7: 119.2
- C6-C5-C7: 59.5
- C5-C6-C7: 60.3
- C6-C7-C5: 60.2
- C4-N8-N9: 104.6
- N8-N9-C2: 111.4

## N#Cc1cc(-c2ccccc2)[nH]n1

bond: length (Å)
- N1#C2: 1.157
- C2-C3: 1.427
- C3:C4: 1.408
- C4:C5: 1.380
- C5-C6: 1.462
- C6:C7: 1.396
- C7:C8: 1.388
- C8:C9: 1.391
- C9:C10: 1.390
- C10:C11: 1.389
- C5:N12: 1.358
- N12:N13: 1.336
- N13:C3: 1.334
- C11:C6: 1.397

angle: value (degrees)
- N1-C2-C3: 177.6
- C2-C3-C4: 127.2
- C2-C3-N13: 120.5
- C4-C3-N13: 112.2
- C3-C4-C5: 104.5
- C4-C5-C6: 131.6
- C4-C5-N12: 105.5
- C6-C5-N12: 122.8
- C5-C6-C7: 119.8
- C5-C6-C11: 121.0
- C7-C6-C11: 119.2
- C6-C7-C8: 120.3
- C7-C8-C9: 120.2
- C8-C9-C10: 119.8